Electron affinities of radicals, computed (isolated molecules, 298.15 K, from a machine-learned potential, ±0.5 kcal/mol):

radical	anion	electron affinity (kcal/mol)
[CH2]C(=O)Oc1ccc2nc(C3CC3)[nH]c2c1	[CH2-]C(=O)Oc1ccc2nc(C3CC3)[nH]c2c1	50.0
CC(=O)Oc1ccc2c(c1)[N]C(C1CC1)=N2	CC(=O)Oc1ccc2nc(C3CC3)[n-]c2c1	74.1
CC(C)C[N]C(=O)C(N)N(C)C	CC(C)C[N-]C(=O)C(N)N(C)C	67.7
CC(C)CNC(=O)[C](N)N(C)C	CC(C)CNC(=O)[C-](N)N(C)C	20.9
CC(C)CNC(=O)C([NH])N(C)C	CC(C)CNC(=O)C([NH-])N(C)C	37.9